**Bond dissociation enthalpies, calculated (isolated molecules, 298.15 K, some bonds left out, machine-learned potential, ±0.5 kcal/mol)**

Sc1nc(-c2ccccc2)c[nH]1:

bond	radicals formed	bond dissociation enthalpy (kcal/mol)
C-S	sulfanyl radical, [SH] + [c]1nc(-c2ccccc2)c[nH]1	91.6
C-C	Sc1n[c]c[nH]1 + phenyl radical, [c]1ccccc1	125.1
S-H	[S]c1nc(-c2ccccc2)c[nH]1 + hydrogen atom, [H]	74.8
C-H	Sc1nc(-c2[c]cccc2)c[nH]1 + hydrogen atom, [H]	112.0
C-H	Sc1nc(-c2c[c]ccc2)c[nH]1 + hydrogen atom, [H]	112.5
C-H	Sc1nc(-c2cc[c]cc2)c[nH]1 + hydrogen atom, [H]	112.9
C-H	Sc1nc(-c2ccccc2)[c][nH]1 + hydrogen atom, [H]	119.6
N-H	SC1=NC(c2ccccc2)=C[N]1 + hydrogen atom, [H]	83.0

C=CCC1C=CC1:

bond	radicals formed	bond dissociation enthalpy (kcal/mol)
C-C	vinyl radical, [CH]=C + [CH2]C1C=CC1	100.0
C-C	allyl radical, [CH2]C=C + [CH]1C=CC1	66.4
C-H	[CH]=CCC1C=CC1 + hydrogen atom, [H]	111.1
C-H	C=[C]CC1C=CC1 + hydrogen atom, [H]	107.6
C-H	C=C[CH]C1C=CC1 + hydrogen atom, [H]	85.4
C-H	C=CC[C]1C=CC1 + hydrogen atom, [H]	89.4
C-H	C=CCC1[C]=CC1 + hydrogen atom, [H]	111.4
C-H	C=CCC1C=[C]C1 + hydrogen atom, [H]	111.3
C-H	C=CCC1[CH]C=C1 + hydrogen atom, [H]	91.1

C=CCC(=O)ON=C:

bond	radicals formed	bond dissociation enthalpy (kcal/mol)
C-C	vinyl radical, [CH]=C + [CH2]C(=O)ON=C	96.3
C-C	allyl radical, [CH2]C=C + C=NO[C]=O	76.1
C-O	C=CC[C]=O + C=N[O]	71.6
N-O	C=CCC([O])=O + C=[N]	49.6
C-H	[CH]=CCC(=O)ON=C + hydrogen atom, [H]	111.3
C-H	C=[C]CC(=O)ON=C + hydrogen atom, [H]	109.3
C-H	C=C[CH]C(=O)ON=C + hydrogen atom, [H]	81.5
C-H	[CH]=NOC(=O)CC=C + hydrogen atom, [H]	104.6

CC(CO)OP(=O)(O)O:

bond	radicals formed	bond dissociation enthalpy (kcal/mol)
C-C	methyl radical, [CH3] + O=P(O)(O)O[CH]CO	91.6
C-C	C[CH]OP(=O)(O)O + [CH2]O	90.8
C-O	[CH2]C(C)OP(=O)(O)O + hydroxyl radical, [OH]	99.4
C-O	C[CH]CO + [O]P(=O)(O)O	99.2
O-P	CC([O])CO + O=[P](O)O	116.6
O-P	CC(CO)O[P](=O)O + hydroxyl radical, [OH]	125.4
C-H	[CH2]C(CO)OP(=O)(O)O + hydrogen atom, [H]	102.6
C-H	C[C](CO)OP(=O)(O)O + hydrogen atom, [H]	98.5
C-H	CC([CH]O)OP(=O)(O)O + hydrogen atom, [H]	93.3
O-H	CC(C[O])OP(=O)(O)O + hydrogen atom, [H]	108.1
O-H	CC(CO)OP([O])(=O)O + hydrogen atom, [H]	117.5

CCOC1CCN1:

bond	radicals formed	bond dissociation enthalpy (kcal/mol)
C-C	methyl radical, [CH3] + [CH2]OC1CCN1	87.2
C-O	ethyl radical, [CH2]C + [O]C1CCN1	84.2
C-O	CC[O] + [CH]1CCN1	88.9
C-H	[CH2]COC1CCN1 + hydrogen atom, [H]	102.6
C-H	C[CH]OC1CCN1 + hydrogen atom, [H]	95.6
C-H	CCO[C]1CCN1 + hydrogen atom, [H]	93.8
C-H	CCOC1[CH]CN1 + hydrogen atom, [H]	102.0
C-H	CCOC1C[CH]N1 + hydrogen atom, [H]	95.1
N-H	CCOC1CC[N]1 + hydrogen atom, [H]	96.0

CC1CCCC1C=[N+]=[N-]:

bond	radicals formed	bond dissociation enthalpy (kcal/mol)
C-C	methyl radical, [CH3] + [N-]=[N+]=CC1[CH]CCC1	87.3
C-C	CC1[CH]CCC1 + [CH]=[N+]=[N-]	83.9
C-H	[CH2]C1CCCC1C=[N+]=[N-] + hydrogen atom, [H]	101.5
C-H	C[C]1CCCC1C=[N+]=[N-] + hydrogen atom, [H]	96.0
C-H	CC1[CH]CCC1C=[N+]=[N-] + hydrogen atom, [H]	96.7
C-H	CC1C[CH]CC1C=[N+]=[N-] + hydrogen atom, [H]	96.3
C-H	CC1CC[CH]C1C=[N+]=[N-] + hydrogen atom, [H]	96.8
C-H	CC1CCC[C]1C=[N+]=[N-] + hydrogen atom, [H]	71.0
C-H	CC1CCCC1[C]=[N+]=[N-] + hydrogen atom, [H]	95.4

CC(=O)NCC(=O)Cl:

bond	radicals formed	bond dissociation enthalpy (kcal/mol)
C-C	methyl radical, [CH3] + O=[C]NCC(=O)Cl	89.8
C-N	acetyl radical, C[C]=O + [NH]CC(=O)Cl	96.2
C-N	CC([NH])=O + [CH2]C(=O)Cl	90.2
C-C	[CH2]NC(C)=O + O=[C]Cl	79.4
C-Cl	CC(=O)NC[C]=O + chlorine atom, [Cl]	84.6
C-H	[CH2]C(=O)NCC(=O)Cl + hydrogen atom, [H]	98.6
N-H	CC(=O)[N]CC(=O)Cl + hydrogen atom, [H]	108.6

C=C(C=Cc1ccncc1)COC:

bond	radicals formed	bond dissociation enthalpy (kcal/mol)
C-C	C=[C]COC + [CH]=Cc1ccncc1	115.9
C-C	[CH]=CC(=C)COC + [c]1ccncc1	116.8
C-C	C=[C]C=Cc1ccncc1 + [CH2]OC	83.6
C-O	[CH2]C(=C)C=Cc1ccncc1 + methoxy radical, C[O]	73.9
C-O	C=C(C=Cc1ccncc1)C[O] + methyl radical, [CH3]	84.1
C-H	[CH]=C(C=Cc1ccncc1)COC + hydrogen atom, [H]	112.4
C-H	C=C([C]=Cc1ccncc1)COC + hydrogen atom, [H]	102.6
C-H	C=C(C=[C]c1ccncc1)COC + hydrogen atom, [H]	104.6
C-H	C=C(C=Cc1[c]cncc1)COC + hydrogen atom, [H]	113.6
C-H	C=C(C=Cc1c[c]ncc1)COC + hydrogen atom, [H]	107.3
C-H	C=C([CH]OC)C=Cc1ccncc1 + hydrogen atom, [H]	84.1
C-H	[CH2]OCC(=C)C=Cc1ccncc1 + hydrogen atom, [H]	96.7